Relaxed molecules: computed positions (Å); atoms in the order of the SMILES, hydrogens last

atom x y z
C1 2.10 -1.33 -1.49
C2 0.81 -1.02 -1.36
C3 0.00 -1.27 -0.12
C4 -0.60 -0.01 0.42
C5 0.07 1.18 0.78
C6 -0.94 1.99 1.22
F7 -0.93 3.22 1.68
N8 -2.10 1.31 1.13
N9 -1.91 0.07 0.63
H10 2.65 -1.79 -0.68
H11 2.64 -1.14 -2.41
H12 0.28 -0.56 -2.19
H13 -0.82 -1.95 -0.33
H14 0.64 -1.74 0.64
H15 1.12 1.42 0.72
H16 -3.02 1.63 1.36

Bonds of each atom but hydrogen, with their lengths:
C1: C2 1.33, H10 1.08, H11 1.08
C2: C1 1.33, C3 1.50, H12 1.09
C3: C2 1.50, C4 1.50, H13 1.09, H14 1.10
C4: C3 1.50, C5 1.41, N9 1.33
C5: C4 1.41, C6 1.37, H15 1.08
C6: C5 1.37, F7 1.31, N8 1.35
F7: C6 1.31
N8: C6 1.35, N9 1.35, H16 1.00
N9: C4 1.33, N8 1.35

Double bond: C1=C2
Aromatic bonds: C4:C5, C4:N9, C5:C6, C6:N8, N8:N9

SMILES: C=CCc1cc(F)[nH]n1

atom x y z
C1 1.46 1.26 -1.07
C2 0.83 1.57 0.07
C3 0.25 0.56 1.01
O4 -1.10 0.88 1.31
C5 -1.99 0.65 0.22
C6 -2.24 -0.81 0.02
C7 -1.87 -1.54 -1.04
C8 -1.16 -1.08 -2.24
C9 -1.46 -1.75 -3.55
C10 -0.15 -2.01 -2.87
C11 0.99 0.46 2.34
C12 2.41 -0.06 2.14
C13 1.00 1.78 3.10
H14 1.88 2.03 -1.71
H15 1.57 0.23 -1.38
H16 0.72 2.61 0.36
H17 0.29 -0.43 0.53
H18 -2.91 1.15 0.50
H19 -1.61 1.12 -0.69
H20 -2.74 -1.31 0.84
H21 -2.11 -2.60 -1.03
H22 -0.91 -0.03 -2.28
H23 -1.45 -1.13 -4.44
H24 -2.20 -2.53 -3.55
H25 -0.01 -2.97 -2.40
H26 0.74 -1.57 -3.29
H27 0.43 -0.27 2.93
H28 2.41 -1.02 1.61
H29 2.90 -0.21 3.11
H30 3.01 0.64 1.57
H31 -0.01 2.18 3.21
H32 1.61 2.53 2.59
H33 1.42 1.65 4.10

Bonds of each atom but hydrogen, with their lengths:
C1: C2 1.34, H14 1.09, H15 1.08
C2: C1 1.34, C3 1.50, H16 1.09
C3: C2 1.50, O4 1.42, C11 1.53, H17 1.10
O4: C3 1.42, C5 1.43
C5: O4 1.43, C6 1.49, H18 1.08, H19 1.09
C6: C5 1.49, C7 1.34, H20 1.08
C7: C6 1.34, C8 1.47, H21 1.09
C8: C7 1.47, C9 1.50, C10 1.51, H22 1.08
C9: C8 1.50, C10 1.50, H23 1.08, H24 1.08
C10: C8 1.51, C9 1.50, H25 1.08, H26 1.08
C11: C3 1.53, C12 1.53, C13 1.52, H27 1.09
C12: C11 1.53, H28 1.10, H29 1.10, H30 1.08
C13: C11 1.52, H31 1.09, H32 1.09, H33 1.09

Double bonds: C1=C2, C6=C7

SMILES: C=C[C@H](OC/C=C\C1CC1)C(C)C